## Reaction enthalpies from bond strengths, calculated (isolated molecules, 298.15 K, bond dissociation enthalpies in kJ/mol, from a machine-learned potential, ±2 kJ/mol)

NS(=O)(=O)CCn1ccnc1Cl + water (O) -> NS(=O)(=O)CO + Cn1ccnc1Cl: ΔH 66 kJ/mol
  broken: C-C in NS(=O)(=O)CCn1ccnc1Cl 370, O-H in water (O) 496
  formed: C-O in NS(=O)(=O)CO 402, C-H in Cn1ccnc1Cl 398